Conformers (computed, gas phase, atoms numbered as in the SMILES, hydrogens last, ±0.1 kcal/mol)

CC[C@H]1CC[C@@H](C(C)C)[C@@H]([N+](=O)[O-])C1:

conformer: shape, ΔE (kcal/mol)
- 1: C1-C2-C3-C4 174°; C5-C6-C7-C8 -170°; C6-C10-N11-O12 -60°; C2 on C3 equatorial; C7 on C6 axial; N11 on C10 equatorial, 0.00
- 2: C1-C2-C3-C4 -63°; C5-C6-C7-C8 -171°; C6-C10-N11-O12 121°; C2 on C3 equatorial; C7 on C6 axial; N11 on C10 equatorial, 0.78
- 3: C1-C2-C3-C4 63°; C5-C6-C7-C8 -70°; C6-C10-N11-O12 -72°; C2 on C3 equatorial; C7 on C6 axial; N11 on C10 equatorial, 1.52
- 4: C1-C2-C3-C4 -64°; C5-C6-C7-C8 -65°; C6-C10-N11-O12 -72°; C2 on C3 equatorial; C7 on C6 axial; N11 on C10 equatorial, 2.24
- 5: C1-C2-C3-C4 174°; C5-C6-C7-C8 82°; C6-C10-N11-O12 -72°; C2 on C3 equatorial; C7 on C6 axial; N11 on C10 equatorial, 2.80

CCCc1cccc(-c2ccc(N)cc2)c1:

- 1: C1-C2-C3-C4 -64°; C2-C3-C4-C5 -79°; C7-C8-C9-C10 142°; C11-C12-N13-H29 -157°, 0.00
- 2: C1-C2-C3-C4 -180°; C2-C3-C4-C5 -89°; C7-C8-C9-C10 -142°; C11-C12-N13-H29 -28°, 0.05
- 3: C1-C2-C3-C4 -180°; C2-C3-C4-C5 -94°; C7-C8-C9-C10 142°; C11-C12-N13-H29 -26°, 0.06
- 4: C1-C2-C3-C4 64°; C2-C3-C4-C5 -101°; C7-C8-C9-C10 38°; C11-C12-N13-H29 -28°, 0.07
- 5: C1-C2-C3-C4 63°; C2-C3-C4-C5 -102°; C7-C8-C9-C10 143°; C11-C12-N13-H29 157°, 0.07